Conformers, calculated (gas phase, atoms numbered as in the SMILES, hydrogens last, ±0.1 kcal/mol):

**C#Cc1cc(C=O)c(NN)cc1/C=N/c1ccccc1S(C)(=O)=O**

{"conformer": "1", "shape": "C4-C5-C6-O7 -178°; C5-C8-N9-N10 -174°; C8-N9-N10-H29 52°; C11-C12-C13-N14 28°; C13-N14-C15-C16 -46°; hydrogen bond N9-H···O7 1.95 Å", "delta_e_kcal_per_mol": 0.00}
{"conformer": "2", "shape": "C4-C5-C6-O7 179°; C5-C8-N9-N10 174°; C8-N9-N10-H29 131°; C11-C12-C13-N14 -13°; C13-N14-C15-C16 50°; hydrogen bond N9-H···O7 1.91 Å", "delta_e_kcal_per_mol": 0.32}
{"conformer": "3", "shape": "C4-C5-C6-O7 -180°; C5-C8-N9-N10 176°; C8-N9-N10-H29 124°; C11-C12-C13-N14 2°; C13-N14-C15-C16 99°; hydrogen bond N9-H···O7 1.91 Å", "delta_e_kcal_per_mol": 1.20}
{"conformer": "4", "shape": "C4-C5-C6-O7 -179°; C5-C8-N9-N10 -174°; C8-N9-N10-H29 112°; C11-C12-C13-N14 179°; C13-N14-C15-C16 101°; hydrogen bond N9-H···O7 1.92 Å", "delta_e_kcal_per_mol": 2.75}

**C#Cc1cc(C=O)c(NN)cc1/C=N\c1ccccc1S(C)(=O)=O**

{"conformer": "1", "shape": "C4-C5-C6-O7 -179°; C5-C8-N9-N10 179°; C8-N9-N10-H29 -125°; C11-C12-C13-N14 48°; C13-N14-C15-C16 67°; hydrogen bond N9-H···O7 1.92 Å", "delta_e_kcal_per_mol": 0.00}
{"conformer": "2", "shape": "C4-C5-C6-O7 179°; C5-C8-N9-N10 173°; C8-N9-N10-H29 66°; C11-C12-C13-N14 -127°; C13-N14-C15-C16 47°; hydrogen bond N9-H···O7 1.94 Å", "delta_e_kcal_per_mol": 4.41}
{"conformer": "3", "shape": "C4-C5-C6-O7 5°; C5-C8-N9-N10 164°; C8-N9-N10-H29 77°; C11-C12-C13-N14 52°; C13-N14-C15-C16 67°", "delta_e_kcal_per_mol": 4.93}
{"conformer": "4", "shape": "C4-C5-C6-O7 -180°; C5-C8-N9-N10 -177°; C8-N9-N10-H29 -123°; C11-C12-C13-N14 131°; C13-N14-C15-C16 -47°; hydrogen bond N9-H···O7 1.91 Å", "delta_e_kcal_per_mol": 6.43}